Isomers of C4H4BrN3O (computed, gas phase, 298.15 K, machine-learned potential, ±1.7 kJ/mol):

| isomer | enthalpy above the lowest of these (kJ/mol) |
| --- | --- |
| CC(=O)c1n[nH]c(Br)n1 | 110.8 |
| Nc1nc(=O)[nH]cc1Br | 2.0 |
| NC(=O)c1c[nH]c(Br)n1 | 0.0 |